# Conformers, calculated (gas phase, atoms numbered as in the SMILES, hydrogens last, ±0.1 kcal/mol)

## C/C=C(/O)CCO

| conformer | shape | energy above the lowest (kcal/mol) |
| --- | --- | --- |
| 1 | C2-C3-O4-H12 164°; C2-C3-C5-C6 -123°; C3-C5-C6-O7 -69°; C5-C6-O7-H17 170°; hydrogen bond O4-H···O7 1.90 Å | 0.00 |
| 2 | C2-C3-O4-H12 2°; C2-C3-C5-C6 -117°; C3-C5-C6-O7 -72°; C5-C6-O7-H17 48° | 0.09 |
| 3 | C2-C3-O4-H12 163°; C2-C3-C5-C6 -105°; C3-C5-C6-O7 -56°; C5-C6-O7-H17 92°; hydrogen bond O4-H···O7 2.16 Å | 1.31 |
| 4 | C2-C3-O4-H12 -3°; C2-C3-C5-C6 101°; C3-C5-C6-O7 177°; C5-C6-O7-H17 -68° | 1.48 |
| 5 | C2-C3-O4-H12 4°; C2-C3-C5-C6 -108°; C3-C5-C6-O7 65°; C5-C6-O7-H17 64° | 1.97 |

## C/C=C(/O)CN

| conformer | shape | energy above the lowest (kcal/mol) |
| --- | --- | --- |
| 1 | C2-C3-O4-H11 163°; C2-C3-C5-N6 -142°; C3-C5-N6-H14 -163°; hydrogen bond O4-H···N6 2.03 Å | 0.00 |
| 2 | C2-C3-O4-H11 -2°; C2-C3-C5-N6 116°; C3-C5-N6-H14 56° | 1.90 |

## C/C=C(/O)COC(F)(F)F

| conformer | shape | energy above the lowest (kcal/mol) |
| --- | --- | --- |
| 1 | C2-C3-O4-H15 154°; C2-C3-C5-O6 -134°; C3-C5-O6-C7 -169°; C5-O6-C7-F8 -58°; hydrogen bond O4-H···O6 2.19 Å | 0.00 |
| 2 | C2-C3-O4-H15 -7°; C2-C3-C5-O6 101°; C3-C5-O6-C7 175°; C5-O6-C7-F8 -61° | 0.44 |
| 3 | C2-C3-O4-H15 155°; C2-C3-C5-O6 -136°; C3-C5-O6-C7 95°; C5-O6-C7-F8 63°; hydrogen bond O4-H···O6 2.24 Å | 0.55 |
| 4 | C2-C3-O4-H15 7°; C2-C3-C5-O6 -117°; C3-C5-O6-C7 72°; C5-O6-C7-F8 -72° | 0.80 |
| 5 | C2-C3-O4-H15 3°; C2-C3-C5-O6 -70°; C3-C5-O6-C7 -77°; C5-O6-C7-F8 65° | 1.44 |